Calculated positions (Å), a relaxed molecule. Atoms in the order of the SMILES, hydrogens last

8
C2H4OS
C -0.142 1.039 -0.151
C 0.355 -0.337 0.196
O 1.408 -0.569 0.725
S -0.799 -1.630 -0.261
H -1.083 1.231 0.363
H 0.602 1.771 0.148
H -0.325 1.107 -1.222
H -0.016 -2.611 0.203

Bonds of each atom but hydrogen, with their lengths:
C1: C2 1.504, H5 1.089, H6 1.086, H7 1.089
C2: C1 1.504, O3 1.201, S4 1.792
O3: C2 1.201
S4: C2 1.792, H8 1.338

Double bond: C2=O3

SMILES: CC(=O)S